# Enthalpies of homolysis, calculated (isolated molecules, 298.15 K, from a machine-learned potential, ±0.5 kcal/mol)

## O=[N+]([O-])c1ccc2c([N+](=O)[O-])c[nH]c2c1

bond: radicals formed; enthalpy of homolysis (kcal/mol)
C-H: O=[N+]([O-])c1ccc2c([N+](=O)[O-])[c][nH]c2c1 + hydrogen atom ([H]); 122.3
C-H: O=[N+]([O-])c1[c]c2[nH]cc([N+](=O)[O-])c2cc1 + hydrogen atom ([H]); 116.9
C-H: O=[N+]([O-])c1[c]cc2c([N+](=O)[O-])c[nH]c2c1 + hydrogen atom ([H]); 116.0
C-H: O=[N+]([O-])c1c[c]c2c([N+](=O)[O-])c[nH]c2c1 + hydrogen atom ([H]); 115.8
N-H: O=[N+]([O-])C1=C[N]c2cc([N+](=O)[O-])ccc21 + hydrogen atom ([H]); 98.1
C-N: O=[N+]([O-])c1ccc2[c]c[nH]c2c1 + O=[N+][O-]; 79.6
C-N: O=[N+][O-] + O=[N+]([O-])c1c[nH]c2c[c]ccc12; 73.7

## CSCC(C)CC(C)(C)C

C-H: [CH2]C(C)(C)CC(C)CSC + hydrogen atom ([H]); 102.2
C-H: [CH2]C(CSC)CC(C)(C)C + hydrogen atom ([H]); 101.1
C-H: CSCC(C)[CH]C(C)(C)C + hydrogen atom ([H]); 97.9
C-H: CSC[C](C)CC(C)(C)C + hydrogen atom ([H]); 93.6
C-H: [CH2]SCC(C)CC(C)(C)C + hydrogen atom ([H]); 93.2
C-H: CS[CH]C(C)CC(C)(C)C + hydrogen atom ([H]); 92.5
C-C: CSCC(C)C[C](C)C + methyl radical ([CH3]); 85.5
C-C: C[CH]CSC + [CH2]C(C)(C)C; 85.0
C-C: CSC[CH]CC(C)(C)C + methyl radical ([CH3]); 85.0
C-C: [CH2]C(C)CSC + tert-butyl radical (C[C](C)C); 84.9
C-C: [CH2]SC + C[CH]CC(C)(C)C; 78.8
C-S: methyl radical ([CH3]) + CC(C[S])CC(C)(C)C; 73.6
C-S: C[S] + [CH2]C(C)CC(C)(C)C; 73.5

## CC(C)c1cccc(NC(=O)CN)c1

C-H: CC(C)c1cc[c]c(NC(=O)CN)c1 + hydrogen atom ([H]); 113.4
C-H: CC(C)c1[c]ccc(NC(=O)CN)c1 + hydrogen atom ([H]); 113.0
C-H: CC(C)c1[c]c(NC(=O)CN)ccc1 + hydrogen atom ([H]); 112.9
C-N: CC(C)c1c[c]ccc1 + [NH]C(=O)CN; 112.5
C-H: CC(C)c1c[c]cc(NC(=O)CN)c1 + hydrogen atom ([H]); 112.5
C-H: [CH2]C(C)c1cccc(NC(=O)CN)c1 + hydrogen atom ([H]); 101.8
C-C: isopropyl radical (C[CH]C) + NCC(=O)Nc1c[c]ccc1; 100.9
N-H: CC(C)c1cccc(NC(=O)C[NH])c1 + hydrogen atom ([H]); 99.9
N-H: CC(C)c1cccc([N]C(=O)CN)c1 + hydrogen atom ([H]); 98.4
C-H: C[C](C)c1cccc(NC(=O)CN)c1 + hydrogen atom ([H]); 87.0
C-N: CC(C)c1cccc([NH])c1 + NC[C]=O; 85.3
C-N: [CH2]C(=O)Nc1cccc(C(C)C)c1 + amino radical ([NH2]); 84.8
C-H: CC(C)c1cccc(NC(=O)[CH]N)c1 + hydrogen atom ([H]); 83.0
C-C: CC(C)c1cccc(N[C]=O)c1 + [CH2]N; 82.7
C-C: methyl radical ([CH3]) + C[CH]c1cccc(NC(=O)CN)c1; 77.0

## C#CCCC(=C)O

C-H: [C]#CCCC(=C)O + hydrogen atom ([H]); 133.3
C-C: [C]#C + [CH2]CC(=C)O; 125.5
C-H: [CH]=C(O)CCC#C + hydrogen atom ([H]); 113.6
C-O: C#CCC[C]=C + hydroxyl radical ([OH]); 109.7
C-C: C#CC[CH2] + C=[C]O; 102.6
C-H: C#CC[CH]C(=C)O + hydrogen atom ([H]); 90.0
C-H: C#C[CH]CC(=C)O + hydrogen atom ([H]); 89.6
O-H: C#CCCC(=C)[O] + hydrogen atom ([H]); 84.4
C-C: C#C[CH2] + [CH2]C(=C)O; 66.6